Enthalpies of homolysis of CS(=O)(=O)C1CCCCC1, calculated (isolated molecules, 298.15 K, ±2 kJ/mol):

bond,radicals formed,enthalpy of homolysis (kJ/mol)
C-S,[CH3] + O=[S](=O)C1CCCCC1,297
C-S,C[S](=O)=O + [CH]1CCCCC1,303
C-H,[CH2]S(=O)(=O)C1CCCCC1 + [H],436
C-H,CS(=O)(=O)[C]1CCCCC1 + [H],407
C-H,CS(=O)(=O)C1[CH]CCCC1 + [H],418
C-H,CS(=O)(=O)C1C[CH]CCC1 + [H],415
C-H,CS(=O)(=O)C1CC[CH]CC1 + [H],416